## Reaction enthalpies from bond strengths, calculated (isolated molecules, 298.15 K, bond dissociation enthalpies in kJ/mol, machine-learned potential, ±2 kJ/mol)

CC(F)c1ccco1 + N → CC(N)F + c1ccoc1
Broken: C-C in CC(F)c1ccco1 464.2, N-H in N 448.6
Formed: C-N in CC(N)F 399.3, C-H in c1ccoc1 501.7
ΔH = 912.8 - 901.0 = 11.8 kJ/mol